**Calculated vibrations of COc1ncncc1C#CCC(=O)c1ccccn1, C14H11N3O2 (isolated molecules, harmonic)**

Harmonic vibrations (cm^-1): 6, 21, 26, 51, 88, 92, 116, 138, 152, 173, 208, 254, 286, 287, 352, 372, 398, 418, 421, 453, 500, 502, 571, 574, 605, 625, 636, 695, 746, 753, 785, 804, 823, 871, 922, 941, 955, 975, 992, 1006, 1012, 1023, 1032, 1060, 1065, 1113, 1164, 1164, 1184, 1205, 1210, 1237, 1252, 1258, 1289, 1320, 1333, 1351, 1379, 1432, 1439, 1451, 1472, 1496, 1503, 1508, 1520, 1603, 1619, 1625, 1634, 1767, 2314, 3055, 3063, 3089, 3145, 3177, 3180, 3190, 3193, 3196, 3213, 3223
Zero-point energy: 594 kJ/mol
Entropy at 298.15 K (vibrations below 60 cm^-1 counted as 60): 553.6 J/(mol K)
Rotational constants (GHz): 1.133, 0.125, 0.113